Geometry and vibrations, calculated (gas phase, Å, at the energy minimum)

**CC/N=C/COC(C)=O, C6H11NO2**

20
CC/N=C/COC(C)=O C6H11NO2
C -2.3097 0.4449 2.6065
C -1.9775 1.2616 1.3697
N -1.7350 0.3731 0.2447
C -0.5992 0.4409 -0.3115
C -0.2841 -0.4300 -1.4869
O 0.9466 -1.1446 -1.2809
C 2.0706 -0.4475 -1.5377
C 3.2861 -1.2980 -1.3266
O 2.0718 0.7037 -1.8915
H -1.4653 -0.1830 2.8869
H -3.1638 -0.2008 2.4131
H -2.5470 1.0981 3.4446
H -1.1182 1.9163 1.5579
H -2.8282 1.8917 1.1079
H 0.1835 1.1316 0.0181
H -0.1992 0.1690 -2.3925
H -1.0540 -1.1856 -1.5978
H 3.2865 -1.6932 -0.3133
H 4.1760 -0.7045 -1.5003
H 3.2603 -2.1437 -2.0103

Frequencies (harmonic, cm-1): 32, 44, 68, 87, 113, 175, 202, 273, 311, 346, 447, 504, 530, 614, 665, 816, 848, 889, 920, 1003, 1031, 1073, 1074, 1090, 1125, 1143, 1196, 1270, 1297, 1306, 1353, 1384, 1407, 1414, 1420, 1480, 1484, 1488, 1497, 1500, 1518, 1727, 1800, 2990, 3038, 3046, 3068, 3075, 3080, 3126, 3134, 3143, 3166, 3184
Zero-point energy: 105.8 kcal/mol
Entropy at 298.15 K (vibrations below 60 cm^-1 counted as 60): 431.6 J/(mol K)
Rotational constants (GHz): 3.933, 0.630, 0.618

**CC/N=C\COC(C)=O, C6H11NO2**

20
CC/N=C\COC(C)=O C6H11NO2
C -0.2337 1.3318 -2.5233
C -0.9950 1.9342 -1.3516
N -0.0839 2.0968 -0.2242
C -0.0459 1.1888 0.6578
C -0.8866 -0.0642 0.7358
O -0.2627 -1.0205 1.6004
C 0.7924 -1.6609 1.0513
C 1.4174 -2.6059 2.0310
O 1.1619 -1.4686 -0.0777
H -0.8733 1.2598 -3.4015
H 0.6250 1.9544 -2.7665
H 0.1337 0.3372 -2.2713
H -1.8691 1.3223 -1.1090
H -1.3593 2.9252 -1.6176
H 0.6628 1.3062 1.4768
H -1.0422 -0.5064 -0.2449
H -1.8482 0.1465 1.2002
H 0.6556 -3.2344 2.4851
H 2.1601 -3.2104 1.5237
H 1.8909 -2.0318 2.8255

Frequencies (harmonic, cm-1): 14, 48, 65, 83, 98, 218, 270, 282, 311, 349, 448, 543, 589, 610, 686, 799, 824, 875, 882, 1002, 1035, 1056, 1073, 1084, 1096, 1127, 1188, 1270, 1295, 1311, 1360, 1371, 1406, 1414, 1419, 1477, 1482, 1488, 1498, 1511, 1539, 1722, 1803, 3016, 3043, 3067, 3078, 3087, 3098, 3124, 3132, 3139, 3143, 3184
Zero-point energy: 106.0 kcal/mol
Entropy at 298.15 K (vibrations below 60 cm^-1 counted as 60): 427.2 J/(mol K)
Rotational constants (GHz): 3.534, 0.843, 0.754

**CC/N=C/CS(C)(=O)=O, C5H11NO2S**

20
CC/N=C/CS(C)(=O)=O C5H11NO2S
C 0.7982 -2.6251 0.5432
C -0.6094 -2.1174 0.8060
N -0.5922 -0.6690 0.9419
C -1.2229 -0.0004 0.0692
C -1.2092 1.4944 0.1119
S -0.0591 2.1635 -1.0776
C 1.5173 1.7111 -0.4269
O -0.2560 1.4570 -2.3110
O -0.1730 3.5907 -1.0383
H 0.8116 -3.7132 0.5170
H 1.1660 -2.2562 -0.4139
H 1.4749 -2.2876 1.3261
H -1.2879 -2.4375 0.0070
H -0.9769 -2.5266 1.7471
H -1.7626 -0.4692 -0.7576
H -2.1643 1.9248 -0.1891
H -0.9265 1.8629 1.0952
H 2.2411 2.0225 -1.1764
H 1.6803 2.2404 0.5072
H 1.5507 0.6352 -0.2811

Frequencies (harmonic, cm-1): 32, 62, 94, 117, 183, 220, 236, 279, 307, 336, 362, 445, 470, 512, 577, 701, 775, 817, 862, 938, 964, 975, 991, 1053, 1093, 1128, 1164, 1184, 1212, 1266, 1298, 1355, 1368, 1379, 1400, 1414, 1444, 1458, 1463, 1499, 1502, 1520, 1715, 2997, 3044, 3053, 3064, 3076, 3081, 3123, 3132, 3149, 3171, 3179
Zero-point energy: 103.3 kcal/mol
Entropy at 298.15 K (vibrations below 60 cm^-1 counted as 60): 427.6 J/(mol K)
Rotational constants (GHz): 2.956, 0.718, 0.676

**CN(C)C/C=N/CC#N, C6H11N3**

20
CN(C)C/C=N/CC#N C6H11N3
C -2.1538 1.6779 -1.0172
N -1.3711 0.6949 -0.2893
C -1.0041 1.2151 1.0187
C -0.1854 0.3294 -1.0450
C 0.4553 -0.8867 -0.4564
N 1.6947 -0.9222 -0.1881
C 2.1928 -2.1774 0.3539
C 2.7581 -1.9595 1.6901
N 3.1870 -1.8038 2.7516
H -3.0487 1.9204 -0.4474
H -2.4580 1.2684 -1.9788
H -1.5948 2.6090 -1.1945
H -0.4309 0.4737 1.5722
H -1.9068 1.4422 1.5821
H -0.3968 2.1295 0.9440
H -0.4967 0.0865 -2.0642
H 0.5583 1.1371 -1.0986
H -0.2109 -1.7365 -0.2698
H 1.4220 -2.9519 0.4278
H 2.9897 -2.5459 -0.2911

Frequencies (harmonic, cm-1): 25, 58, 95, 123, 202, 253, 266, 304, 336, 356, 361, 390, 467, 541, 600, 848, 910, 946, 988, 1032, 1058, 1070, 1077, 1123, 1137, 1197, 1212, 1254, 1298, 1311, 1350, 1377, 1413, 1446, 1472, 1483, 1488, 1492, 1506, 1507, 1519, 1730, 2303, 2950, 2956, 2973, 3011, 3025, 3058, 3081, 3086, 3097, 3128, 3132
Zero-point energy: 106.4 kcal/mol
Entropy at 298.15 K (vibrations below 60 cm^-1 counted as 60): 418.3 J/(mol K)
Rotational constants (GHz): 4.013, 0.667, 0.594